## Enthalpies of isomers, calculated (isolated molecules, 298.15 K, ±0.2 kcal/mol)

### C11H14O

isomer	ΔH relative to the lowest isomer listed (kcal/mol)
C#CC[C@@H](C=O)/C=C/C1CCC1	0.0
C#CC[C@@H](C=O)/C=C\C1CCC1	1.0

### C7H14BNO3

isomer	ΔH relative to the lowest isomer listed (kcal/mol)
O/N=C/[C@H]1CC[C@@H](B(O)O)CC1	0.1
O/N=C/[C@H]1CC[C@H](B(O)O)CC1	0.0
O/N=C\[C@H]1CC[C@H](B(O)O)CC1	3.1

### C19H26N2O2

isomer	ΔH relative to the lowest isomer listed (kcal/mol)
C[C@@H]1CC[C@H](C(=O)Oc2ccccn2)CC[C@@H]1/C=N\C1(C)CC1	6.8
C[C@@H]1CC[C@@H](C(=O)Oc2ccccn2)CC[C@H]1/C=N/C1(C)CC1	0.0
C[C@@H]1CC[C@@H](C(=O)Oc2ccccn2)CC[C@H]1/C=N\C1(C)CC1	4.7
C[C@@H]1CC[C@H](C(=O)Oc2ccccn2)CC[C@@H]1/C=N/C1(C)CC1	0.7